# Isomers (calculated, gas phase, 298.15 K)

## C5H9NO2 (±0.18 kcal/mol)

isomer: enthalpy above the lowest of these (kcal/mol)
CO/C=C/C=N/CO: 0.0
CO/C=C/C=N\CO: 1.9
CO/C=C\C=N\CO: 2.5
CO/C=C\C=N/CO: 4.6

## C9H13NO3 (±0.2 kcal/mol)

C=C[C@H](C[C@@H](C=C)C(=O)O)C(N)=O: 0.0
C=C[C@@H](C[C@@H](C=C)C(=O)O)C(N)=O: 0.5

## C18H30O2 (±0.3 kcal/mol)

CC[C@H]1C[C@]2(C)O[C@@]23[C@H](O)[C@H](/C=C\C(C)(C)C)CC[C@H]13: 0.0
CC[C@H]1C[C@]2(C)O[C@]23[C@H]1CC[C@H](/C=C\C(C)(C)C)[C@H]3O: 0.2

## C7H12F3NOS (±0.2 kcal/mol)

CS[C@H]1CC[C@@H](OC(F)(F)F)CN1: 0.0
CS[C@H]1CC[C@H](OC(F)(F)F)CN1: 0.3

## C8H16O2SSi (±0.2 kcal/mol)

C[S@](=O)/C=C/[C@@H](C=O)[Si](C)(C)C: 0.0
C[S@](=O)/C=C/[C@H](C=O)[Si](C)(C)C: 0.6
C[S@](=O)/C=C\[C@H](C=O)[Si](C)(C)C: 0.8
C[S@](=O)/C=C\[C@@H](C=O)[Si](C)(C)C: 0.9

## C8H14BClO5 (±0.2 kcal/mol)

OB(O)[C@H]1O[C@H]2[C@@H](O)CO[C@H]2CC[C@H]1Cl: 0.0
OB(O)[C@H]1O[C@H]2[C@H](O)CO[C@H]2CC[C@@H]1Cl: 1.9
OB(O)[C@H]1O[C@H]2[C@@H](CC[C@H]1Cl)OC[C@H]2O: 3.5
OB(O)[C@H]1O[C@H]2[C@@H](O)CO[C@@H]2CC[C@H]1Cl: 3.7

## C6H10O2 (±0.4 kcal/mol)

CCC(=O)/C=C/CO: 0.0
CC(C)C(=O)[C@H]1CO1: 12.2
COC[C@H]1CCC1=O: 14.6
C=C(O)/C=C/COC: 19.7
C=C/C=C\OCOC: 26.1
OCCC#CCCO: 27.9
CO/C(=C\O)C1CC1: 29.2
C=CC[C@H]1O[C@H]1OC: 33.3

## C7H9FO (±0.4 kcal/mol)

CC(C)c1cocc1F: 0.0
C=C(/C=C/C(C)=O)CF: 3.7
C=C/C=C(\CF)C(C)=O: 5.1
C=C/C=C(\C)C(=O)CF: 7.1
C#CCC[C@H](F)C(C)=O: 19.5
CC(=O)CCC#CCF: 21.4